**Calculated reaction energies (gas phase, 298.15 K, ±2 kJ/mol)**

| reaction | type | heat of reaction (kJ/mol) |
| --- | --- | --- |
| CC(N)(O)Oc1ccccc1 + chlorine (ClCl) → CC(N)(O)Oc1cccc(Cl)c1 + hydrogen chloride (Cl) | chlorination of the aromatic ring | -125 |
| CC(N)(O)Oc1ccccc1 + nitric acid (O[N+](=O)[O-]) → CC(N)(O)Oc1cccc([N+](=O)[O-])c1 + water (O) | nitration of the aromatic ring with nitric acid | -129 |
| CC(N)(O)[N+](=O)[O-] → C=C(N)[N+](=O)[O-] + water (O) | loss of water | 82 |
| CC(N)(O)[N+](=O)[O-] + methane (C) → ethane (CC) + NC(O)[N+](=O)[O-] | exchange of groups with methane | 39 |
| CC(N)(O)[Si](C)(C)C + chlorine (ClCl) → CC(N)(O)[Si](C)(C)CCl + hydrogen chloride (Cl) | chlorination of a saturated carbon | -110 |
| CC(N)(O)[Si](C)(C)C → C=C(N)[Si](C)(C)C + water (O) | loss of water | 39 |